Relaxed molecules: calculated positions (pm); atoms in no particular order

atom	x (pm)	y (pm)	z (pm)
F1	-95.2	429.4	120.0
H2	-289.3	-232.2	99.1
F3	86.2	-378.3	-220.7
C4	65.7	-22.7	14.2
C5	100.2	25.3	140.3
C6	-39.6	-224.3	-96.4
N7	-161.7	-228.6	-63.6
C8	91.7	160.8	169.8
H9	169.6	-189.2	-71.1
C10	13.6	203.1	-54.3
H11	-124.2	-182.4	142.1
H12	84.0	-226.3	76.9
H13	118.6	197.1	267.8
C14	-202.0	-177.0	65.8
C15	77.1	-170.2	-16.5
C16	22.5	67.7	-82.9
F17	54.4	-183.4	-307.4
H18	-4.5	32.2	-181.4
C19	33.4	395.6	102.6
H20	133.6	-43.9	216.5
C21	48.2	249.5	72.2
F22	98.6	431.0	213.7
C23	-3.8	-279.4	-233.1
F24	80.0	471.8	2.9
H25	-230.7	-72.4	53.9
H26	-19.8	272.6	-130.0
F27	-106.8	-326.1	-300.6

Bonds of each atom but hydrogen, with their lengths:
F1: C19 134.1
F3: C23 134.3
C4: C5 139.3, C15 151.1, C16 139.5
C5: C4 139.3, C8 138.9, H20 108.2
C6: N7 126.5, C15 151.4, C23 151.7
N7: C6 126.5, C14 145.0
C8: C5 138.9, H13 107.9, C21 138.9
C10: C16 138.7, C21 139.1, H26 108.1
C14: H2 108.5, N7 145.0, H11 109.1, H25 109.1
C15: C4 151.1, C6 151.4, H9 109.1, H12 109.2
C16: C4 139.5, C10 138.7, H18 108.1
F17: C23 134.6
C19: F1 134.1, C21 150.0, F22 133.6, F24 133.9
C21: C8 138.9, C10 139.1, C19 150.0
F22: C19 133.6
C23: F3 134.3, C6 151.7, F17 134.6, F27 131.7
F24: C19 133.9
F27: C23 131.7

Double bond: C6=N7
Aromatic bonds: C4:C5, C4:C16, C5:C8, C8:C21, C10:C16, C10:C21

SMILES: C/N=C(\Cc1ccc(C(F)(F)F)cc1)C(F)(F)F

Atoms in the order of the SMILES: C14, N7, C6, C15, C4, C5, C8, C21, C19, F22, F1, F24, C10, C16, C23, F3, F17, F27

atom	x (pm)	y (pm)	z (pm)
O1	-364.8	-158.2	-81.7
H2	-69.8	-1.9	131.0
H3	39.4	247.0	123.7
H4	168.1	11.3	105.9
H5	5.3	350.1	-16.1
H6	-145.3	-11.1	-107.2
H7	284.6	222.2	45.6
C8	110.3	-11.7	16.1
C9	-23.0	-71.0	60.8
H10	-104.4	218.2	23.0
H11	277.4	300.5	-113.6
C12	-119.5	-102.4	-53.2
C13	0.4	248.1	21.8
O14	5.7	-188.8	137.1
C15	265.4	206.1	-60.5
H16	-169.2	-262.0	142.6
P17	97.1	139.8	-90.5
H18	-68.9	-166.8	-126.1
O19	186.9	-111.6	-52.1
H20	75.9	-234.4	89.0
H21	-437.6	-210.0	-46.9
H22	155.7	-115.3	-143.2
H23	338.7	135.6	-99.6
B24	-251.8	-176.3	-7.4
O25	-256.7	-257.4	101.5

Bonds of each atom but hydrogen, with their lengths:
O1: H21 95.9, B24 136.4
C8: H4 109.2, C9 152.6, P17 185.7, O19 143.2
C9: H2 109.1, C8 152.6, C12 152.6, O14 143.3
C12: H6 109.2, C9 152.6, H18 109.6, B24 158.3
C13: H3 109.1, H5 108.9, H10 109.0, P17 183.6
O14: C9 143.3, H20 96.5
C15: H7 109.0, H11 109.0, P17 183.4, H23 109.0
P17: C8 185.7, C13 183.6, C15 183.4
O19: C8 143.2, H22 96.4
B24: O1 136.4, C12 158.3, O25 135.9
O25: H16 96.8, B24 135.9

SMILES: CP(C)[C@H](O)[C@H](O)CB(O)O

Atoms in the order of the SMILES: C13, P17, C15, C8, O19, C9, O14, C12, B24, O1, O25

atom	x (pm)	y (pm)	z (pm)
C1	-2.2	41.2	183.0
S2	-27.9	116.2	-90.5
N3	97.4	132.7	187.3
H4	-52.3	-87.9	-304.7
C5	11.5	-140.4	-234.1
H6	119.8	187.9	106.7
C7	-95.2	47.2	62.7
H8	162.0	127.6	264.0
H9	-178.9	112.6	88.2
S10	111.5	-22.9	-143.1
O11	-23.7	-39.0	271.6
H12	80.7	-207.3	-285.2
F13	-68.9	-215.2	-150.9
H14	-133.9	-52.7	45.0

Bonds of each atom but hydrogen, with their lengths:
C1: N3 135.3, C7 152.2, O11 121.4
S2: C7 181.0, S10 203.8
N3: C1 135.3, H6 100.2, H8 100.4
C5: H4 108.7, S10 179.1, H12 109.0, F13 137.8
C7: C1 152.2, S2 181.0, H9 109.2, H14 108.6
S10: S2 203.8, C5 179.1
O11: C1 121.4
F13: C5 137.8

Double bond: C1=O11

SMILES: NC(=O)CSSCF

Atoms in the order of the SMILES: N3, C1, O11, C7, S2, S10, C5, F13

atom	x (pm)	y (pm)	z (pm)
C1	77.6	-223.5	-26.4
H2	-49.0	327.0	62.6
C3	-112.9	245.1	30.6
O4	44.3	-123.8	186.0
H5	135.5	-295.1	31.5
C6	36.2	-109.0	66.2
C7	-57.0	115.5	78.0
C8	153.5	-178.6	-142.6
N9	213.3	-140.1	-233.9
C10	-16.9	13.4	2.1
Cl11	-129.2	257.4	-145.7
H12	-13.2	-273.0	-61.4
H13	-211.8	261.0	73.1
H14	-21.8	18.2	-105.7
H15	-48.6	105.6	185.8

Bonds of each atom but hydrogen, with their lengths:
C1: H5 108.8, C6 153.0, C8 145.9, H12 109.2
C3: H2 108.7, C7 148.9, Cl11 177.5, H13 108.8
O4: C6 121.0
C6: C1 153.0, O4 121.0, C10 148.0
C7: C3 148.9, C10 133.4, H15 108.6
C8: C1 145.9, N9 115.7
N9: C8 115.7
C10: C6 148.0, C7 133.4, H14 108.0
Cl11: C3 177.5

Double bonds: O4=C6, C7=C10
Triple bond: C8#N9

SMILES: N#CCC(=O)/C=C/CCl

Atoms in the order of the SMILES: N9, C8, C1, C6, O4, C10, C7, C3, Cl11

atom	x (pm)	y (pm)	z (pm)
N1	-78.4	-19.3	114.4
C2	15.1	90.4	-81.0
O3	123.8	83.4	131.5
H4	-118.5	59.0	-234.7
C5	-68.9	-82.6	239.9
H6	50.1	193.7	-88.7
Br7	8.8	-264.2	227.9
C8	26.5	53.2	65.1
H9	-1.4	-27.3	303.9
H10	124.5	-158.2	-130.0
Si11	141.6	-18.1	-172.3
H12	-180.4	145.9	-112.0
H13	111.2	-6.0	-316.5
H14	-146.2	-49.9	46.2
N15	-119.6	68.1	-134.1
H16	-166.1	-97.5	284.9
H17	278.0	29.1	-144.8

Bonds of each atom but hydrogen, with their lengths:
N1: C5 140.9, C8 136.7, H14 100.9
C2: H6 109.3, C8 151.2, Si11 190.0, N15 146.5
O3: C8 121.6
C5: N1 140.9, Br7 197.9, H9 108.2, H16 108.1
Br7: C5 197.9
C8: N1 136.7, C2 151.2, O3 121.6
Si11: C2 190.0, H10 147.3, H13 147.9, H17 146.9
N15: C2 146.5, H4 101.0, H12 101.2

Double bond: O3=C8

SMILES: N[C@H]([SiH3])C(=O)NCBr

Atoms in the order of the SMILES: N15, C2, Si11, C8, O3, N1, C5, Br7

atom	x (pm)	y (pm)	z (pm)
H1	110.0	28.6	-71.0
H2	-7.2	-140.2	-284.4
H3	268.6	11.7	210.0
C4	-167.8	93.6	-86.0
C5	-137.2	-15.4	-178.5
H6	176.3	-128.2	149.5
H7	-233.8	170.3	-125.2
N8	106.2	-24.4	-156.8
H9	-43.4	-86.4	64.0
C10	-125.4	109.5	40.4
H11	-86.1	-5.2	216.0
H12	184.7	-84.3	-173.6
H13	-154.2	199.0	94.1
H14	128.8	-49.1	301.5
C15	169.5	-32.0	201.4
C16	-15.0	-64.6	-207.2
C17	-44.2	10.0	115.9
O18	89.2	58.9	129.2
H19	-218.6	-51.9	-239.6

Bonds of each atom but hydrogen, with their lengths:
C4: C5 146.2, H7 108.5, C10 134.3
C5: C4 146.2, C16 134.8, H19 108.1
N8: H1 100.9, H12 100.2, C16 137.3
C10: C4 134.3, H13 108.3, C17 149.0
C15: H3 108.6, H6 109.5, H14 109.4, O18 141.2
C16: H2 108.3, C5 134.8, N8 137.3
C17: H9 109.5, C10 149.0, H11 109.6, O18 142.7
O18: C15 141.2, C17 142.7

Double bonds: C4=C10, C5=C16

SMILES: COC/C=C\C=C/N

Atoms in the order of the SMILES: C15, O18, C17, C10, C4, C5, C16, N8

atom	x (pm)	y (pm)	z (pm)
C1	-91.6	-41.4	129.5
H2	116.8	306.3	-45.2
H3	288.6	51.7	-27.3
C4	41.7	-97.7	-76.9
H5	36.9	-123.9	-285.5
H6	8.7	48.6	-224.5
H7	340.9	223.7	-71.1
C8	27.6	-55.6	-202.2
H9	-62.1	171.0	-0.5
C10	262.7	155.4	-42.0
C11	30.6	-10.0	45.6
H12	-89.7	7.2	226.1
C13	-162.8	-173.3	124.2
H14	-203.1	-211.5	216.7
H15	-229.9	-46.4	-43.7
H16	-127.0	-248.6	55.8
N17	28.2	131.7	18.4
H18	-311.3	-7.2	115.0
C19	138.1	201.9	-26.1
H20	64.2	-202.0	-57.8
C21	-226.9	-51.1	64.2
H22	119.2	-29.1	107.2

Bonds of each atom but hydrogen, with their lengths:
C1: C11 151.5, H12 108.2, C13 150.0, C21 150.5
C4: C8 132.9, C11 151.1, H20 108.4
C8: C4 132.9, H5 108.1, H6 108.2
C10: H3 107.9, H7 107.8, C19 133.9
C11: C1 151.5, C4 151.1, N17 144.3, H22 109.6
C13: C1 150.0, H14 107.9, H16 107.8, C21 150.5
N17: H9 100.3, C11 144.3, C19 137.8
C19: H2 108.2, C10 133.9, N17 137.8
C21: C1 150.5, C13 150.5, H15 108.0, H18 107.8

Double bonds: C4=C8, C10=C19

SMILES: C=CN[C@H](C=C)C1CC1

Atoms in the order of the SMILES: C10, C19, N17, C11, C4, C8, C1, C13, C21

atom	x (pm)	y (pm)	z (pm)
H1	49.4	-38.0	230.5
S2	95.4	49.6	-122.3
H3	17.1	24.5	-341.7
H4	188.8	-9.5	126.7
H5	142.2	-226.5	9.5
C6	-2.7	10.5	28.7
H7	-82.4	-58.9	0.9
H8	-113.0	79.4	-231.4
N9	-156.6	197.9	-12.2
H10	-107.5	117.2	180.5
H11	176.8	-245.9	182.8
H12	-243.3	145.7	-11.6
H13	-179.7	292.6	14.5
C14	-62.6	139.4	83.1
H15	-59.7	-92.9	-231.5
C16	89.7	-55.5	130.6
C17	107.9	-204.5	110.0
H18	17.7	211.4	100.0
C19	-29.7	10.9	-244.5
O20	199.8	-55.7	-136.3
Cl21	-47.4	-291.7	133.5

Bonds of each atom but hydrogen, with their lengths:
S2: C6 184.3, C19 179.1, O20 148.9
C6: S2 184.3, H7 109.3, C14 152.2, C16 152.6
N9: H12 101.2, H13 101.1, C14 146.1
C14: C6 152.2, N9 146.1, H10 109.5, H18 109.2
C16: H1 109.1, H4 109.3, C6 152.6, C17 151.5
C17: H5 108.4, H11 108.4, C16 151.5, Cl21 179.7
C19: S2 179.1, H3 108.7, H8 108.6, H15 108.8
O20: S2 148.9
Cl21: C17 179.7

Double bond: S2=O20

SMILES: C[S@](=O)[C@H](CN)CCCl

Atoms in the order of the SMILES: C19, S2, O20, C6, C14, N9, C16, C17, Cl21